Heats of reaction, calculated (gas phase, 298.15 K, ±0.017 eV):

reaction	type	reaction enthalpy (eV)	ΔG (eV)
CPN + ClCl ⇌ NPCCl + Cl	chlorination of a saturated carbon	-1.207	-1.183